Enthalpies of isomers, calculated (isolated molecules, 298.15 K)

C8H11NO3 (±0.9 kJ/mol)

isomer                       ΔH relative to the lowest isomer listed (kJ/mol)
C=C[C@@H](C=O)N/C=C\C(=O)OC  0.0
C=C[C@@H](C=O)N/C=C/C(=O)OC  3.6

C11H12N6 (±3 kJ/mol)

isomer                             ΔH relative to the lowest isomer listed (kJ/mol)
c1cc2n[nH]c(CCCc3ncn[nH]3)c2cn1    0.0
c1cc2n[nH]c(CCCc3nc[nH]n3)c2cn1    0.8
c1cnc2c(/N=N/[C@@H]3CCNC3)cncc2n1  148.0
CN(C)c1cc(/N=C/c2cnncn2)ccn1       151.1

C7H17O3P (±2 kJ/mol)

isomer                      ΔH relative to the lowest isomer listed (kJ/mol)
COP(=O)(CCC(C)C)OC          0.0
CCC[C@@H](C)P(=O)(OC)OC     6.4
COP(OC)OCC(C)(C)C           122.0
COC[C@@H](O)[C@H](O)CP(C)C  298.4
COC[C@@](O)(CP(C)C)OC       314.7
CP(C)COCOCCCO               338.9
COCC(OC)(OC)P(C)C           397.4

C13H12BrF3 (±1.1 kJ/mol)

isomer                                   ΔH relative to the lowest isomer listed (kJ/mol)
FC(F)(F)c1ccc([C@@H]2CCC=C[C@H]2Br)cc1   0.0
FC(F)(F)c1ccc([C@@H]2CCC=C[C@@H]2Br)cc1  0.6

C7H13BO3 (±0.9 kJ/mol)

isomer                      ΔH relative to the lowest isomer listed (kJ/mol)
OB(O)[C@@]12CCC[C@@H]1OCC2  0.0
OB(O)[C@@]12CCC[C@H]1OCC2   39.1

C8H16N2O2Si (±1 kJ/mol)

isomer                                  ΔH relative to the lowest isomer listed (kJ/mol)
CC(=O)N[C@@H]1NC(=O)[C@H]1[Si](C)(C)C   0.0
CC(=O)N[C@@H]1NC(=O)[C@@H]1[Si](C)(C)C  3.8

C7H12ClN3O2S (±1 kJ/mol)

isomer                             ΔH relative to the lowest isomer listed (kJ/mol)
C[C@@]1(C(N)=O)CCN(/C(Cl)=N/O)CS1  0.0
C[C@@]1(C(N)=O)CCN(/C(Cl)=N\O)CS1  31.9

C8H16N2O2S (±2 kJ/mol)

isomer                               ΔH relative to the lowest isomer listed (kJ/mol)
CC1(C)O[C@@H](CC(N)=O)C[C@@H](N)S1   0.0
CC(=O)N[C@@]1(S)CCO[C@@H](C)[C@H]1N  19.3
C[S@@](=O)[C@H](N)C(=O)NCC1CCC1      150.9
CC(=O)N[C@@H]1CCS[C@@H](NO)CC1       167.7